## Conformers, computed (isolated molecules, atoms numbered as in the SMILES, hydrogens last, ±0.4 kJ/mol)

### FC(F)[C@@H]1CCCC[C@@H]1C#CC(F)(F)F

conformer	shape	ΔE (kJ/mol)
1	F1-C2-C4-C5 -179°; C2 on C4 equatorial; C10 on C9 axial	0.00
2	F1-C2-C4-C5 59°; C2 on C4 equatorial; C10 on C9 axial	8.74
3	F1-C2-C4-C5 61°; C2 on C4 axial; C10 on C9 equatorial	11.73
4	F1-C2-C4-C5 -51°; C2 on C4 axial; C10 on C9 equatorial	17.82
5	F1-C2-C4-C5 -167°; C2 on C4 axial; C10 on C9 equatorial	21.67

### FC(F)[C@@H]1CCCC[C@H]1C#CC(F)(F)F

conformer	shape	ΔE (kJ/mol)
1	F1-C2-C4-C5 60°; C2 on C4 equatorial; C10 on C9 equatorial	0.00
2	F1-C2-C4-C5 -178°; C2 on C4 axial; C10 on C9 axial	7.53
3	F1-C2-C4-C5 -170°; C2 on C4 equatorial; C10 on C9 equatorial	8.83
4	F1-C2-C4-C5 -57°; C2 on C4 axial; C10 on C9 axial	12.32
5	F1-C2-C4-C5 -62°	23.50